Deprotonation enthalpies of NC(=O)c1cccnc1 (3-carbamoylpyridine), calculated (isolated molecules, 298.15 K, ±2 kJ/mol)

ion formed,atom,deprotonation enthalpy (kJ/mol)
[NH-]C(=O)c1cccnc1,N,1463